# Effects of one substituent (calculated, gas phase, 298.15 K, ±1.8 kJ/mol)

## Bond dissociation enthalpy

substituent	molecule	product	bond dissociation enthalpy (kJ/mol)
phenyl	c1ccc(-c2cccnn2)cc1	[c]1ccnnc1-c1ccccc1 + [H]	459
tert-butyl	CC(C)(C)c1cccnn1	CC(C)(C)c1[c]ccnn1 + [H]	460
vinyl	C=Cc1cccnn1	C=Cc1[c]ccnn1 + [H]	461
aminomethyl	NCc1cccnn1	NCc1[c]ccnn1 + [H]	465
acetoxy	CC(=O)Oc1cccnn1	CC(=O)Oc1[c]ccnn1 + [H]	471
acetamido	CC(=O)Nc1cccnn1	CC(=O)Nc1[c]ccnn1 + [H]	472
methylsulfonyl	CS(=O)(=O)c1cccnn1	CS(=O)(=O)c1[c]ccnn1 + [H]	477
carbamoyl	NC(=O)c1cccnn1	NC(=O)c1[c]ccnn1 + [H]	479

## Deprotonation enthalpy

substituent	molecule	product	deprotonation enthalpy (kJ/mol)
4-cyanophenyl	N#Cc1ccc(NC(N)=S)cc1	N#Cc1ccc([N-]C(N)=S)cc1	1368
methylsulfinyl	CS(=O)NC(N)=S	CS(=O)[N-]C(N)=S	1373
4-(trifluoromethyl)phenyl	NC(=S)Nc1ccc(C(F)(F)F)cc1	NC(=S)[N-]c1ccc(C(F)(F)F)cc1	1383
cyanomethyl	N#CCNC(N)=S	N#CC[N-]C(N)=S	1385
mercapto	NC(=S)NS	NC(=S)[N-]S	1409
acetyl	CC(=O)NC(N)=S	CC(=O)[N-]C(N)=S	1427
trimethylsilyl	C[Si](C)(C)NC(N)=S	C[Si](C)(C)[N-]C(N)=S	1440
dimethylamino	CN(C)NC(N)=S	CN(C)[N-]C(N)=S	1456